**Calculated bond dissociation enthalpy by substituent (gas phase, 298.15 K, from a machine-learned potential, ±0.6 kcal/mol)**

| substituent | molecule | product | bond dissociation enthalpy (kcal/mol) |
| --- | --- | --- | --- |
| phenyl | CN(C)N1CCN(c2ccccc2)CC1 | CN(C)N1C[CH]N(c2ccccc2)CC1 + [H] | 91.7 |
| vinyl | C=CN1CCN(N(C)C)CC1 | C=CN1[CH]CN(N(C)C)CC1 + [H] | 92.5 |
| aminomethyl | CN(C)N1CCN(CN)CC1 | CN(C)N1C[CH]N(CN)CC1 + [H] | 92.9 |
| H | CN(C)N1CCNCC1 | CN(C)N1C[CH]NCC1 + [H] | 93.3 |
| hydroxymethyl | CN(C)N1CCN(CO)CC1 | CN(C)N1C[CH]N(CO)CC1 + [H] | 93.7 |
| cyclopropyl | CN(C)N1CCN(C2CC2)CC1 | CN(C)N1C[CH]N(C2CC2)CC1 + [H] | 93.9 |
| amino | CN(C)N1CCN(N)CC1 | CN(C)N1C[CH]N(N)CC1 + [H] | 94.1 |
| carbamoyl | CN(C)N1CCN(C(N)=O)CC1 | CN(C)N1C[CH]N(C(N)=O)CC1 + [H] | 94.3 |
| methylsulfonyl | CN(C)N1CCN(S(C)(=O)=O)CC1 | CN(C)N1C[CH]N(S(C)(=O)=O)CC1 + [H] | 95.7 |
| cyano | CN(C)N1CCN(C#N)CC1 | CN(C)N1C[CH]N(C#N)CC1 + [H] | 96.0 |
| trifluoromethyl | CN(C)N1CCN(C(F)(F)F)CC1 | CN(C)N1C[CH]N(C(F)(F)F)CC1 + [H] | 96.7 |
| methoxycarbonyl | COC(=O)N1CCN(N(C)C)CC1 | COC(=O)N1[CH]CN(N(C)C)CC1 + [H] | 97.5 |

| substituent | molecule | product | bond dissociation enthalpy (kcal/mol) |
| --- | --- | --- | --- |
| tert-butyl | CC(C)(C)c1cscc1Cc1ccccc1 | CC(C)(C)c1[c]scc1Cc1ccccc1 + [H] | 116.1 |
| carbamoyl | NC(=O)c1cscc1Cc1ccccc1 | NC(=O)c1[c]scc1Cc1ccccc1 + [H] | 116.7 |
| aminomethyl | NCc1cscc1Cc1ccccc1 | NCc1[c]scc1Cc1ccccc1 + [H] | 117.4 |
| methyl | Cc1cscc1Cc1ccccc1 | Cc1[c]scc1Cc1ccccc1 + [H] | 117.5 |
| phenyl | c1ccc(Cc2cscc2-c2ccccc2)cc1 | [c]1scc(Cc2ccccc2)c1-c1ccccc1 + [H] | 117.9 |
| acetamido | CC(=O)Nc1cscc1Cc1ccccc1 | CC(=O)Nc1[c]scc1Cc1ccccc1 + [H] | 118.3 |
| amino | Nc1cscc1Cc1ccccc1 | Nc1[c]scc1Cc1ccccc1 + [H] | 118.3 |
| carboxy | O=C(O)c1cscc1Cc1ccccc1 | O=C(O)c1[c]scc1Cc1ccccc1 + [H] | 118.4 |
| mercapto | Sc1cscc1Cc1ccccc1 | Sc1[c]scc1Cc1ccccc1 + [H] | 118.5 |
| bromo | Brc1cscc1Cc1ccccc1 | Brc1[c]scc1Cc1ccccc1 + [H] | 119.1 |
| methylsulfonyl | CS(=O)(=O)c1cscc1Cc1ccccc1 | CS(=O)(=O)c1[c]scc1Cc1ccccc1 + [H] | 119.6 |
| nitro | O=[N+]([O-])c1cscc1Cc1ccccc1 | O=[N+]([O-])c1[c]scc1Cc1ccccc1 + [H] | 120.0 |

| substituent | molecule | product | bond dissociation enthalpy (kcal/mol) |
| --- | --- | --- | --- |
| cyclobutyl | CC(=O)NC1C=C1C1CCC1 | CC(=O)N[C]1C=C1C1CCC1 + [H] | 98.6 |
| tert-butyl | CC(=O)NC1C=C1C(C)(C)C | CC(=O)N[C]1C=C1C(C)(C)C + [H] | 98.6 |
| benzyl | CC(=O)NC1C=C1Cc1ccccc1 | CC(=O)N[C]1C=C1Cc1ccccc1 + [H] | 98.7 |
| silyl | CC(=O)NC1C=C1[SiH3] | CC(=O)N[C]1C=C1[SiH3] + [H] | 98.7 |
| 4-(trifluoromethyl)phenyl | CC(=O)NC1C=C1c1ccc(C(F)(F)F)cc1 | CC(=O)N[C]1C=C1c1ccc(C(F)(F)F)cc1 + [H] | 98.8 |
| H | CC(=O)NC1C=C1 | CC(=O)N[C]1C=C1 + [H] | 99.3 |